Calculated reaction enthalpies from bond strengths (gas phase, 298.15 K, bond dissociation enthalpies in kJ/mol, ±3 kJ/mol)

C=CC(Br)OC(=O)CCc1ccccc1 + O -> C=CC(O)Br + O=C(O)CCc1ccccc1
Broken: C-O in C=CC(Br)OC(=O)CCc1ccccc1 310.1, O-H in O 496.4
Formed: C-O in C=CC(O)Br 344.5, O-H in O=C(O)CCc1ccccc1 459.2
ΔH = 806.5 - 803.7 = 2.8 kJ/mol